## Effects of one substituent (calculated, isolated molecules, 298.15 K, machine-learned potential, ±0.6 kcal/mol)

### Bond dissociation enthalpy

substituent	molecule	product	bond dissociation enthalpy (kcal/mol)
4-fluorophenyl	C[Si](C)(C)CCc1ccc(F)cc1	[CH2][Si](C)(C)C + [CH2]c1ccc(F)cc1	74.8
hydroxymethyl	C[Si](C)(C)CCCO	[CH2][Si](C)(C)C + [CH2]CO	86.6
aminomethyl	C[Si](C)(C)CCCN	[CH2][Si](C)(C)C + [CH2]CN	86.6
fluoro	C[Si](C)(C)CCF	[CH2][Si](C)(C)C + [CH2]F	89.9
cyano	C[Si](C)(C)CCC#N	[CH2][Si](C)(C)C + [CH2]C#N	80.5

substituent	molecule	product	bond dissociation enthalpy (kcal/mol)
cyclopropyl	COC(=O)COC(=O)c1cccc(C2CC2)c1	COC(=O)[CH]OC(=O)c1cccc(C2CC2)c1 + [H]	93.2
acetyl	COC(=O)COC(=O)c1cccc(C(C)=O)c1	COC(=O)[CH]OC(=O)c1cccc(C(C)=O)c1 + [H]	92.4
carboxy	COC(=O)COC(=O)c1cccc(C(=O)O)c1	COC(=O)[CH]OC(=O)c1cccc(C(=O)O)c1 + [H]	92.7
ethyl	CCc1cccc(C(=O)OCC(=O)OC)c1	CCc1cccc(C(=O)O[CH]C(=O)OC)c1 + [H]	92.1
dimethylamino	COC(=O)COC(=O)c1cccc(N(C)C)c1	COC(=O)[CH]OC(=O)c1cccc(N(C)C)c1 + [H]	91.8

### Proton affinity

substituent	molecule	product	proton affinity (kcal/mol)
bromo	CC(C)(C)c1cccnc1Br	CC(C)(C)c1ccc[nH+]c1Br	222.6
methoxycarbonyl	COC(=O)c1ncccc1C(C)(C)C	COC(=O)c1[nH+]cccc1C(C)(C)C	227.6
acetamido	CC(=O)Nc1ncccc1C(C)(C)C	CC(=O)Nc1[nH+]cccc1C(C)(C)C	238.5
hydroxymethyl	CC(C)(C)c1cccnc1CO	CC(C)(C)c1ccc[nH+]c1CO	232.6
formyl	CC(C)(C)c1cccnc1C=O	CC(C)(C)c1ccc[nH+]c1C=O	226.4